# Computed bonds broken and formed (gas phase, 298.15 K, bond dissociation enthalpies in kJ/mol, machine-learned potential, ±2 kJ/mol)

COC(C)=NCc1ccc(F)cc1 + Br (hydrogen bromide) → CBr (bromomethane) + CC(O)=NCc1ccc(F)cc1: ΔH -22.3 kJ/mol
  broken: C-O in COC(C)=NCc1ccc(F)cc1 301.0, Br-H in Br (hydrogen bromide) 364.7
  formed: C-Br in CBr (bromomethane) 293.5, O-H in CC(O)=NCc1ccc(F)cc1 394.5